Reaction enthalpies from bond strengths (computed, gas phase, 298.15 K, bond dissociation enthalpies in kJ/mol, ±2 kJ/mol)

C=C(C)C1C=CNC=C1 + chlorine, ClCl -> C=C(CCl)C1C=CNC=C1 + hydrogen chloride, Cl
Broken: C-H in C=C(C)C1C=CNC=C1 372, Cl-Cl in chlorine, ClCl 242
Formed: C-Cl in C=C(CCl)C1C=CNC=C1 297, H-Cl in hydrogen chloride, Cl 431
ΔH = 614 - 728 = -114 kJ/mol